**Deprotonation enthalpies of CC(=O)C1=NCCO1 (computed, gas phase, 298.15 K, machine-learned potential, ±0.5 kcal/mol)**

{"ion_formed": "[CH2-]C(=O)C1=NCCO1", "atom": "C", "deprotonation_enthalpy_kcal_per_mol": 361.5}